# Torsional energies of Fc1ccc([C@@H]2C=CC2)cc1 (computed, gas phase, the rest relaxed at each angle, atoms numbered as in the SMILES, hydrogens last, from a machine-learned potential, ±0.4 kJ/mol)

C4-C5-C6-C7 angle (degrees): energy (kJ/mol)
- -120: 1.3
- -60: 7.6
- 0: 2.0
- 60: 1.6
- 120: 7.7
- 180: 1.9